Calculated reaction enthalpies from bond strengths (isolated molecules, 298.15 K, bond dissociation enthalpies in kcal/mol, from a machine-learned potential, ±0.5 kcal/mol)

CC(C)(C)C=CC=C=O + Br → CC(C)(C)Br + C=CC=C=O: ΔH 2.7 kcal/mol
  broken: C-C in CC(C)(C)C=CC=C=O 98.9, Br-H in Br 87.2
  formed: C-Br in CC(C)(C)Br 71.1, C-H in C=CC=C=O 112.3